Tautomers, computed (isolated molecules, 298.15 K, ±3 kJ/mol):

| tautomer A | tautomer B | ΔH (A to B) (kJ/mol) | ΔG (A to B) (kJ/mol) |
| --- | --- | --- | --- |
| NCC(=O)Nc1cccc(O)c1 | NCC(O)=NC1=CC=CC(=O)C1 | 123.6 | 119.9 |
| NCC(=O)Nc1cccc(O)c1 | NCC(=O)N=C1C=CC=C(O)C1 | 134.2 | 129.0 |
| NCC(=O)Nc1cccc(O)c1 | NC=C(O)NC1=CC=CC(=O)C1 | 157.9 | 154.7 |
| NCC(=O)Nc1cccc(O)c1 | NCC(=O)N=C1CC=CC(=O)C1 | 117.0 | 110.9 |
| NCC(=O)Nc1ccccc1 | N=CC(O)Nc1ccccc1 | 92.1 | 92.6 |
| NCC(=O)Nc1ccccc1 | NCC(O)=Nc1ccccc1 | 54.8 | 52.5 |
| NCC(=O)Nc1ccccc1 | NC=C(O)Nc1ccccc1 | 99.3 | 98.0 |
| NCCC(=O)Nc1cccc(-c2ccccc2)c1 | NCC=C(O)Nc1cccc(-c2ccccc2)c1 | 88.8 | 89.6 |
| NCCC(=O)Nc1cccc(-c2ccccc2)c1 | NCCC(O)=Nc1cccc(-c2ccccc2)c1 | 49.7 | 50.6 |
| NCCC(=O)Nc1cccc(Br)c1 | NCCC(O)=Nc1cccc(Br)c1 | 48.3 | 49.6 |
| NCCC(=O)Nc1cccc(Br)c1 | NCC=C(O)Nc1cccc(Br)c1 | 88.7 | 89.8 |
| NCCC(=O)Nc1cccc(C(=O)O)c1 | NCCC(O)=Nc1cccc(C(=O)O)c1 | 57.4 | 58.4 |
| NCCC(=O)Nc1cccc(C(=O)O)c1 | NCC=C(O)Nc1cccc(C(=O)O)c1 | 90.3 | 90.4 |
| NCCC(=O)Nc1cccc(C(F)(F)F)c1 | NCC=C(O)Nc1cccc(C(F)(F)F)c1 | 88.8 | 89.2 |
| NCCC(=O)Nc1cccc(C(F)(F)F)c1 | NCCC(O)=Nc1cccc(C(F)(F)F)c1 | 47.6 | 48.6 |
| NCCC(=O)Nc1cccc(CN)c1 | NCCC(O)=Nc1cccc(CN)c1 | 50.5 | 50.8 |
| NCCC(=O)Nc1cccc(CN)c1 | NCC=C(O)Nc1cccc(CN)c1 | 92.7 | 93.6 |
| NCCC(=O)Nc1cccc(CO)c1 | NCC=C(O)Nc1cccc(CO)c1 | 92.4 | 93.5 |
| NCCC(=O)Nc1cccc(CO)c1 | NCCC(O)=Nc1cccc(CO)c1 | 56.2 | 56.6 |
| NCCC(=O)Nc1cccc(F)c1 | NCCC(O)=Nc1cccc(F)c1 | 50.2 | 50.5 |
| NCCC(=O)Nc1cccc(F)c1 | NCC=C(O)Nc1cccc(F)c1 | 88.2 | 88.5 |
| NCCC(=O)Nc1cccc([N+](=O)[O-])c1 | NCC=C(O)Nc1cccc([N+](=O)[O-])c1 | 89.2 | 89.5 |
| NCCC(=O)Nc1cccc([N+](=O)[O-])c1 | NCCC(O)=Nc1cccc([N+](=O)[O-])c1 | 46.6 | 47.5 |
| NCc1cccc(NC(=O)CBr)c1 | NCc1cccc(NC(O)=CBr)c1 | 97.8 | 98.9 |
| NCc1cccc(NC(=O)CBr)c1 | NCc1cccc(N=C(O)CBr)c1 | 52.4 | 54.6 |
| NCc1cccc(NC(=O)CC(=O)O)c1 | NCc1cccc(N=C(O)CC(=O)O)c1 | 49.4 | 51.0 |
| NCc1cccc(NC(=O)CC(=O)O)c1 | NCc1cccc(NC(O)=CC(=O)O)c1 | 32.2 | 36.1 |
| NCc1cccc(NC(=O)CC(=O)O)c1 | NCc1cccc(NC(=O)C=C(O)O)c1 | 37.6 | 41.7 |
| NCc1cccc(NC(=O)CC(=O)O)c1 | NCc1cccc(N=C(O)C=C(O)O)c1 | 87.1 | 91.4 |